Bond lengths and angles, calculated (isolated molecules, atoms numbered as in the SMILES, hydrogens last)

C=C[C@@H]1CCCC[C@@H]1Br:

bond	length (Å)
C1=C2	1.332
C2-C3	1.497
C3-C4	1.530
C4-C5	1.525
C5-C6	1.525
C6-C7	1.524
C7-C8	1.520
C8-Br9	1.972
C8-C3	1.529

angle	value (degrees)
C1-C2-C3	124.0
C2-C3-C4	112.0
C2-C3-C8	113.1
C4-C3-C8	111.3
C3-C4-C5	111.5
C4-C5-C6	111.2
C5-C6-C7	110.9
C6-C7-C8	112.5
C7-C8-Br9	109.2
C7-C8-C3	112.0
Br9-C8-C3	111.1

COC(=O)O/N=C/[C@@H]1CS[C@@]1(CCc1ncc[nH]1)B(O)O:

bond	length (Å)
C1-O2	1.432
O2-C3	1.334
C3=O4	1.192
C3-O5	1.355
O5-N6	1.420
N6=C7	1.274
C7-C8	1.487
C8-C9	1.537
C9-S10	1.828
S10-C11	1.866
C11-C12	1.531
C12-C13	1.535
C13-C14	1.490
C14:N15	1.318
N15:C16	1.377
C16:C17	1.363
C17:N18	1.376
C11-B19	1.597
B19-O20	1.366
B19-O21	1.348
C11-C8	1.566
N18:C14	1.355

angle	value (degrees)
C1-O2-C3	113.3
O2-C3-O4	126.7
O2-C3-O5	105.5
O4-C3-O5	127.7
C3-O5-N6	111.3
O5-N6-C7	108.2
N6-C7-C8	118.8
C7-C8-C9	114.8
C7-C8-C11	117.5
C9-C8-C11	96.6
C8-C9-S10	91.6
C9-S10-C11	77.7
S10-C11-C12	111.3
S10-C11-B19	113.1

COC(=O)O/N=C/[C@@H]1CS[C@]1(CCc1ncc[nH]1)B(O)O:

bond	length (Å)
C1-O2	1.434
O2-C3	1.325
C3=O4	1.197
C3-O5	1.353
O5-N6	1.422
N6=C7	1.273
C7-C8	1.491
C8-C9	1.530
C9-S10	1.835
S10-C11	1.855
C11-C12	1.522
C12-C13	1.532
C13-C14	1.487
C14:N15	1.315
N15:C16	1.378
C16:C17	1.365
C17:N18	1.376
C11-B19	1.597
B19-O20	1.366
B19-O21	1.354
C11-C8	1.568
N18:C14	1.359

angle	value (degrees)
C1-O2-C3	113.1
O2-C3-O4	126.6
O2-C3-O5	113.8
O4-C3-O5	119.6
C3-O5-N6	115.1
O5-N6-C7	108.2
N6-C7-C8	119.2
C7-C8-C9	117.8
C7-C8-C11	116.4
C9-C8-C11	96.8
C8-C9-S10	91.2
C9-S10-C11	77.7
S10-C11-C12	114.8
S10-C11-B19	111.4

COC(=O)O/N=C\[C@@H]1CS[C@]1(CCc1ncc[nH]1)B(O)O:

bond	length (Å)
C1-O2	1.433
O2-C3	1.334
C3=O4	1.192
C3-O5	1.356
O5-N6	1.422
N6=C7	1.277
C7-C8	1.497
C8-C9	1.537
C9-S10	1.832
S10-C11	1.860
C11-C12	1.523
C12-C13	1.532
C13-C14	1.490
C14:N15	1.315
N15:C16	1.378
C16:C17	1.364
C17:N18	1.376
C11-B19	1.597
B19-O20	1.350
B19-O21	1.367
C11-C8	1.557
N18:C14	1.361

angle	value (degrees)
C1-O2-C3	113.3
O2-C3-O4	126.9
O2-C3-O5	105.3
O4-C3-O5	127.8
C3-O5-N6	111.5
O5-N6-C7	108.5
N6-C7-C8	126.7
C7-C8-C9	117.5
C7-C8-C11	117.7
C9-C8-C11	96.6
C8-C9-S10	90.9
C9-S10-C11	77.5
S10-C11-C12	115.9
S10-C11-B19	110.7

CC(C)c1c(C#N)cccc1N(C)C:

bond	length (Å)
C1-C2	1.529
C2-C3	1.529
C2-C4	1.515
C4:C5	1.407
C5-C6	1.438
C6#N7	1.159
C5:C8	1.396
C8:C9	1.384
C9:C10	1.388
C10:C11	1.395
C11-N12	1.437
N12-C13	1.456
N12-C14	1.456
C11:C4	1.403

angle	value (degrees)
C1-C2-C3	111.3
C1-C2-C4	112.8
C3-C2-C4	112.2
C2-C4-C5	119.7
C2-C4-C11	123.4
C5-C4-C11	116.8
C4-C5-C6	120.4
C4-C5-C8	122.5
C6-C5-C8	117.1
C5-C6-N7	178.3
C5-C8-C9	119.5
C8-C9-C10	119.1
C9-C10-C11	121.5
C10-C11-N12	119.8

CC(=O)N[C@@H](C)C#N:

bond	length (Å)
C1-C2	1.506
C2=O3	1.217
C2-N4	1.363
N4-C5	1.450
C5-C6	1.526
C5-C7	1.469
C7#N8	1.156

angle	value (degrees)
C1-C2-O3	122.8
C1-C2-N4	115.7
O3-C2-N4	121.4
C2-N4-C5	119.7
N4-C5-C6	112.8
N4-C5-C7	108.6
C6-C5-C7	111.0
C5-C7-N8	178.2